## Tautomers, calculated (isolated molecules, 298.15 K, ±0.02 eV)

tautomer A: tautomer B, ΔH (A to B) (eV), ΔG (A to B) (eV)
CCc1ncc(C(C)(C)C)[nH]1: CCc1nc(C(C)(C)C)c[nH]1, -0.062, -0.059
CC=C1NC=C(C(C)(C)C)N1: CCc1nc(C(C)(C)C)c[nH]1, -1.204, -1.177